Vibrations, computed (gas phase, harmonic):

ClCC/N=C/C1CC1, C6H10ClN

Harmonic vibrations (cm^-1): 34, 74, 128, 145, 203, 296, 376, 428, 473, 530, 695, 780, 839, 863, 883, 904, 956, 979, 1010, 1055, 1071, 1081, 1091, 1134, 1201, 1206, 1212, 1245, 1256, 1330, 1343, 1382, 1435, 1475, 1478, 1493, 1514, 1729, 2990, 2993, 3066, 3098, 3148, 3152, 3164, 3203, 3236, 3250
Zero-point energy: 95.2 kcal/mol
Entropy at 298.15 K (vibrations below 60 cm^-1 counted as 60): 390.0 J/(mol K)
Rotational constants (GHz): 3.431, 0.784, 0.673

OCCc1cncc(F)c1, C7H8FNO

Harmonic vibrations (cm^-1): 38, 86, 153, 238, 249, 302, 318, 434, 440, 481, 532, 541, 627, 717, 728, 867, 904, 916, 929, 960, 1004, 1043, 1052, 1091, 1162, 1181, 1198, 1230, 1271, 1302, 1339, 1366, 1393, 1420, 1470, 1484, 1496, 1515, 1626, 1649, 3020, 3050, 3104, 3113, 3164, 3195, 3203, 3830
Zero-point energy: 89.2 kcal/mol
Entropy at 298.15 K (vibrations below 60 cm^-1 counted as 60): 391.1 J/(mol K)
Rotational constants (GHz): 2.304, 0.894, 0.726

CN(Cc1ccncc1)C(=O)C[C@@H]1CO1, C11H14N2O2

Harmonic vibrations (cm^-1): 18, 31, 48, 71, 90, 101, 129, 197, 209, 236, 289, 327, 347, 384, 413, 449, 476, 511, 592, 619, 677, 705, 755, 793, 802, 825, 861, 874, 898, 944, 960, 967, 985, 1007, 1010, 1030, 1093, 1097, 1105, 1112, 1156, 1160, 1163, 1178, 1209, 1235, 1246, 1258, 1269, 1285, 1308, 1333, 1370, 1389, 1444, 1448, 1456, 1474, 1480, 1494, 1517, 1530, 1535, 1543, 1612, 1648, 1703, 3028, 3052, 3072, 3090, 3114, 3126, 3130, 3147, 3167, 3175, 3184, 3185, 3200, 3211
Zero-point energy: 150.6 kcal/mol
Entropy at 298.15 K (vibrations below 60 cm^-1 counted as 60): 503.0 J/(mol K)
Rotational constants (GHz): 1.066, 0.339, 0.319

C=C[C@H](C[C@H](C=C)C(N)=O)c1ccc(C)cc1, C15H19NO

Harmonic vibrations (cm^-1): 26, 29, 33, 39, 47, 82, 100, 114, 119, 178, 195, 214, 235, 259, 289, 319, 326, 370, 409, 417, 432, 468, 489, 544, 561, 569, 619, 649, 655, 684, 717, 730, 765, 819, 838, 855, 880, 927, 939, 947, 961, 973, 986, 994, 1008, 1018, 1028, 1032, 1041, 1065, 1090, 1097, 1128, 1141, 1177, 1202, 1219, 1227, 1243, 1267, 1290, 1304, 1324, 1327, 1334, 1345, 1364, 1369, 1390, 1417, 1444, 1456, 1461, 1496, 1497, 1502, 1552, 1618, 1622, 1663, 1685, 1687, 1760, 3017, 3025, 3038, 3043, 3104, 3108, 3127, 3133, 3142, 3142, 3156, 3163, 3166, 3180, 3184, 3233, 3241, 3607, 3748
Zero-point energy: 191.9 kcal/mol
Entropy at 298.15 K (vibrations below 60 cm^-1 counted as 60): 574.3 J/(mol K)
Rotational constants (GHz): 0.578, 0.310, 0.263

CC(=O)NC=C=CCc1ccc(F)cc1, C12H12FNO

Harmonic vibrations (cm^-1): 17, 18, 27, 45, 54, 83, 135, 141, 203, 267, 276, 345, 387, 400, 422, 424, 469, 483, 523, 547, 568, 618, 629, 645, 722, 748, 803, 830, 845, 863, 899, 926, 954, 978, 980, 1000, 1034, 1036, 1058, 1111, 1115, 1177, 1192, 1204, 1227, 1257, 1264, 1299, 1320, 1329, 1344, 1405, 1431, 1448, 1480, 1485, 1498, 1552, 1565, 1644, 1659, 1758, 2032, 3043, 3058, 3096, 3128, 3142, 3150, 3179, 3179, 3204, 3215, 3216, 3656
Zero-point energy: 133.6 kcal/mol
Entropy at 298.15 K (vibrations below 60 cm^-1 counted as 60): 518.7 J/(mol K)
Rotational constants (GHz): 2.096, 0.165, 0.155

c1ccc2c(CSc3ccc4cnncc4c3)c[nH]c2c1, C17H13N3S

Harmonic vibrations (cm^-1): 14, 26, 37, 67, 74, 139, 175, 192, 216, 227, 241, 302, 347, 372, 396, 402, 418, 430, 457, 483, 520, 526, 538, 581, 589, 627, 631, 666, 672, 689, 739, 754, 767, 778, 796, 813, 815, 833, 858, 880, 890, 903, 910, 940, 948, 948, 966, 978, 986, 990, 1030, 1080, 1105, 1111, 1142, 1157, 1162, 1178, 1208, 1239, 1271, 1275, 1277, 1287, 1328, 1331, 1332, 1372, 1387, 1388, 1415, 1458, 1461, 1474, 1493, 1510, 1528, 1591, 1596, 1620, 1626, 1660, 1669, 3056, 3113, 3161, 3163, 3181, 3181, 3187, 3191, 3197, 3199, 3207, 3250, 3688
Zero-point energy: 164.5 kcal/mol
Entropy at 298.15 K (vibrations below 60 cm^-1 counted as 60): 540.2 J/(mol K)
Rotational constants (GHz): 0.415, 0.280, 0.204